Computed bonds broken and formed (isolated molecules, 298.15 K, bond dissociation enthalpies in kJ/mol, ±2 kJ/mol)

CC(=O)CN(C)C(=O)CC(F)(F)F + BrBr (bromine) → CN(CBr)C(=O)CC(F)(F)F + CC(=O)Br: ΔH -49 kJ/mol
  broken: C-C in CC(=O)CN(C)C(=O)CC(F)(F)F 321, Br-Br in BrBr (bromine) 192
  formed: C-Br in CN(CBr)C(=O)CC(F)(F)F 272, C-Br in CC(=O)Br 290

CC(=O)CN(C)C(=O)CC(N)=O + S (hydrogen sulfide) → NC(=O)CC(=O)S + CNCC(C)=O: ΔH 66 kJ/mol
  broken: C-N in CC(=O)CN(C)C(=O)CC(N)=O 398, S-H in S (hydrogen sulfide) 380
  formed: C-S in NC(=O)CC(=O)S 314, N-H in CNCC(C)=O 398